Calculated enthalpies of isomers of C10H11F3N2 (gas phase, 298.15 K, from a machine-learned potential, ±0.03 eV)

isomer: relative enthalpy (eV)
N=C(CN)Cc1ccc(C(F)(F)F)cc1: 0.000
C/N=C(\Cc1ccc(N)cc1)C(F)(F)F: 0.273
CN(c1ccccc1)[C@@H]1C[N@@]1C(F)(F)F: 1.144